## Conformers, computed (isolated molecules, atoms numbered as in the SMILES, hydrogens last, machine-learned potential, ±0.4 kJ/mol)

### CN(CCS[C@@H]1OCOC[C@@H]2CCNCC[C@@H]21)c1ccoc1

| conformer | shape | energy above the lowest (kJ/mol) |
| --- | --- | --- |
| 1 | C1-N2-C3-C4 103°; N2-C3-C4-S5 73°; C3-C4-S5-C6 -78°; C4-S5-C6-O7 -61°; C1-N2-C18-C19 -14° | 0.0 |
| 2 | C1-N2-C3-C4 97°; N2-C3-C4-S5 78°; C3-C4-S5-C6 -78°; C4-S5-C6-O7 -65°; C1-N2-C18-C19 -180° | 2.6 |
| 3 | C1-N2-C3-C4 66°; N2-C3-C4-S5 172°; C3-C4-S5-C6 -82°; C4-S5-C6-O7 -72°; C1-N2-C18-C19 16° | 5.4 |
| 4 | C1-N2-C3-C4 68°; N2-C3-C4-S5 177°; C3-C4-S5-C6 175°; C4-S5-C6-O7 -62°; C1-N2-C18-C19 27° | 7.3 |
| 5 | C1-N2-C3-C4 64°; N2-C3-C4-S5 172°; C3-C4-S5-C6 -89°; C4-S5-C6-O7 -74°; C1-N2-C18-C19 16° | 11.7 |

### CN(CCS[C@@H]1OCOC[C@@H]2CCNCC[C@H]21)c1ccoc1

| conformer | shape | energy above the lowest (kJ/mol) |
| --- | --- | --- |
| 1 | C1-N2-C3-C4 83°; N2-C3-C4-S5 64°; C3-C4-S5-C6 -89°; C4-S5-C6-O7 -67°; C1-N2-C18-C19 -178° | 0.0 |
| 2 | C1-N2-C3-C4 -59°; N2-C3-C4-S5 -47°; C3-C4-S5-C6 -47°; C4-S5-C6-O7 -57°; C1-N2-C18-C19 47° | 6.4 |
| 3 | C1-N2-C3-C4 65°; N2-C3-C4-S5 174°; C3-C4-S5-C6 -86°; C4-S5-C6-O7 -67°; C1-N2-C18-C19 18° | 10.7 |
| 4 | C1-N2-C3-C4 -66°; N2-C3-C4-S5 -171°; C3-C4-S5-C6 83°; C4-S5-C6-O7 -71°; C1-N2-C18-C19 -29° | 13.3 |
| 5 | C1-N2-C3-C4 -119°; N2-C3-C4-S5 -177°; C3-C4-S5-C6 -64°; C4-S5-C6-O7 -46°; C1-N2-C18-C19 -172° | 14.6 |

### CN(CCS[C@@H]1OCOC[C@H]2CCNCC[C@H]21)c1ccoc1

| conformer | shape | energy above the lowest (kJ/mol) |
| --- | --- | --- |
| 1 | C1-N2-C3-C4 92°; N2-C3-C4-S5 70°; C3-C4-S5-C6 -78°; C4-S5-C6-O7 -53°; C1-N2-C18-C19 -12° | 0.0 |
| 2 | C1-N2-C3-C4 123°; N2-C3-C4-S5 -63°; C3-C4-S5-C6 123°; C4-S5-C6-O7 -51°; C1-N2-C18-C19 174° | 2.5 |
| 3 | C1-N2-C3-C4 98°; N2-C3-C4-S5 72°; C3-C4-S5-C6 -82°; C4-S5-C6-O7 -57°; C1-N2-C18-C19 177° | 7.7 |
| 4 | C1-N2-C3-C4 70°; N2-C3-C4-S5 179°; C3-C4-S5-C6 87°; C4-S5-C6-O7 -63°; C1-N2-C18-C19 26° | 12.4 |
| 5 | C1-N2-C3-C4 115°; N2-C3-C4-S5 -60°; C3-C4-S5-C6 80°; C4-S5-C6-O7 -112°; C1-N2-C18-C19 169° | 13.3 |

### CC(=O)O[C@@H](CF)CC#N

| conformer | shape | energy above the lowest (kJ/mol) |
| --- | --- | --- |
| 1 | C1-C2-O4-C5 -179°; C2-O4-C5-C6 157°; O4-C5-C6-F7 66°; O4-C5-C8-C9 179° | 0.0 |
| 2 | C1-C2-O4-C5 180°; C2-O4-C5-C6 80°; O4-C5-C6-F7 64°; O4-C5-C8-C9 176° | 0.4 |
| 3 | C1-C2-O4-C5 177°; C2-O4-C5-C6 83°; O4-C5-C6-F7 67°; O4-C5-C8-C9 63° | 0.8 |
| 4 | C1-C2-O4-C5 -177°; C2-O4-C5-C6 157°; O4-C5-C6-F7 -68°; O4-C5-C8-C9 179° | 3.1 |
| 5 | C1-C2-O4-C5 176°; C2-O4-C5-C6 164°; O4-C5-C6-F7 72°; O4-C5-C8-C9 -41° | 9.0 |

### CS[C@@]1(Cl)[C@@H](F)CCC[C@@]1(OC(F)(F)F)[N+](=O)[O-]

| conformer | shape | energy above the lowest (kJ/mol) |
| --- | --- | --- |
| 1 | C1-S2-C3-Cl4 -54°; C9-C10-O11-C12 53°; C10-O11-C12-F13 33°; C9-C10-N16-O17 26°; S2 on C3 axial; Cl4 on C3 equatorial; F6 on C5 equatorial; O11 on C10 axial; N16 on C10 equatorial | 0.0 |
| 2 | C1-S2-C3-Cl4 40°; C9-C10-O11-C12 52°; C10-O11-C12-F13 37°; C9-C10-N16-O17 22°; S2 on C3 axial; Cl4 on C3 equatorial; F6 on C5 equatorial; O11 on C10 axial; N16 on C10 equatorial | 0.2 |
| 3 | C1-S2-C3-Cl4 -64°; C9-C10-O11-C12 44°; C10-O11-C12-F13 42°; C9-C10-N16-O17 -157°; S2 on C3 equatorial; Cl4 on C3 axial; F6 on C5 axial; O11 on C10 equatorial; N16 on C10 axial | 9.3 |
| 4 | C1-S2-C3-Cl4 -157°; C9-C10-O11-C12 44°; C10-O11-C12-F13 42°; C9-C10-N16-O17 -160°; S2 on C3 equatorial; Cl4 on C3 axial; F6 on C5 axial; O11 on C10 equatorial; N16 on C10 axial | 16.8 |

### CS[C@@]1(Cl)[C@@H](F)CCC[C@]1(OC(F)(F)F)[N+](=O)[O-]

| conformer | shape | energy above the lowest (kJ/mol) |
| --- | --- | --- |
| 1 | C1-S2-C3-Cl4 45°; C9-C10-O11-C12 -35°; C10-O11-C12-F13 -41°; C9-C10-N16-O17 -54°; S2 on C3 axial; Cl4 on C3 equatorial; F6 on C5 equatorial; O11 on C10 equatorial; N16 on C10 axial | 0.0 |
| 2 | C1-S2-C3-Cl4 -68°; C9-C10-O11-C12 -51°; C10-O11-C12-F13 -37°; C9-C10-N16-O17 161°; S2 on C3 equatorial; Cl4 on C3 axial; F6 on C5 axial; O11 on C10 axial; N16 on C10 equatorial | 1.2 |
| 3 | C1-S2-C3-Cl4 172°; C9-C10-O11-C12 -51°; C10-O11-C12-F13 86°; C9-C10-N16-O17 -24°; S2 on C3 equatorial; Cl4 on C3 axial; F6 on C5 axial; O11 on C10 axial; N16 on C10 equatorial | 3.1 |
| 4 | C1-S2-C3-Cl4 35°; C9-C10-O11-C12 -50°; C10-O11-C12-F13 85°; C9-C10-N16-O17 -26°; S2 on C3 equatorial; Cl4 on C3 axial; F6 on C5 axial; O11 on C10 axial; N16 on C10 equatorial | 3.2 |